A distorted molecule: calculated positions (Å), relaxed positions (Å), forces (eV/Å, ±0.009) and work on the way back, half of force times distance (eV); atoms in the order of the SMILES, hydrogens last

N#CC/C=N/C(=O)Cc1ccc(C(F)(F)F)cc1

N1: at (3.19, -1.01, 1.20); relaxed (3.12, -1.06, 1.30); force (-7.61, -4.47, 2.82); work (0.52)
C2: at (2.15, -1.62, 1.64); relaxed (2.22, -1.55, 1.84); force (6.21, 3.99, 0.02); work (0.36)
C3: at (0.92, -2.18, 2.56); relaxed (1.05, -2.15, 2.46); force (1.55, -0.43, -5.09); work (0.35)
C4: at (-0.27, -1.56, 1.74); relaxed (-0.20, -1.63, 1.80); force (2.06, 3.07, 4.15); work (0.09)
N5: at (-0.94, -2.34, 1.13); relaxed (-0.93, -2.41, 1.11); force (-3.52, -3.62, -2.91); work (0.14)
C6: at (-2.20, -2.01, 0.44); relaxed (-2.07, -1.88, 0.47); force (20.25, -0.20, -10.26); work (1.15)
O7: at (-3.11, -1.83, 0.92); relaxed (-3.13, -1.75, 1.03); force (-18.98, 2.58, 9.82); work (0.83)
C8: at (-1.81, -1.52, -1.09); relaxed (-1.82, -1.53, -0.99); force (-4.37, -1.19, 2.85); work (0.17)
C9: at (-1.07, -0.37, -1.14); relaxed (-0.98, -0.28, -1.04); force (5.51, 9.66, 1.65); work (0.77)
C10: at (0.33, -0.15, -1.14); relaxed (0.40, -0.34, -1.19); force (1.21, -9.11, -2.59); work (0.97)
C11: at (1.28, 0.80, -1.26); relaxed (1.18, 0.81, -1.15); force (-5.02, 6.97, 2.22); work (0.41)
C12: at (0.59, 2.10, -0.96); relaxed (0.56, 2.04, -0.98); force (0.47, 0.31, -0.26); work (-0.01)
C13: at (1.43, 3.52, -0.91); relaxed (1.36, 3.31, -0.96); force (-1.55, -11.23, -4.52); work (1.35)
F14: at (1.22, 3.97, -2.11); relaxed (1.15, 4.03, -2.07); force (0.13, 2.97, -0.86); work (0.07)
F15: at (1.13, 4.13, 0.08); relaxed (1.01, 4.10, 0.07); force (-1.40, 5.43, 4.69); work (-0.02)
F16: at (2.66, 3.06, -0.85); relaxed (2.67, 3.09, -0.87); force (2.53, 1.08, 0.16); work (0.03)
C17: at (-1.00, 2.26, -0.77); relaxed (-0.83, 2.12, -0.83); force (12.12, -3.00, -0.53); work (1.26)
C18: at (-1.58, 1.18, -0.84); relaxed (-1.59, 0.97, -0.86); force (-8.25, -12.40, -1.07); work (1.35)
H19: at (0.90, -2.03, 3.62); relaxed (1.04, -1.90, 3.52); force (0.62, 0.70, 0.47); work (0.07)
H20: at (1.02, -3.29, 2.29); relaxed (1.09, -3.24, 2.35); force (-0.70, 1.50, 0.65); work (0.03)
H21: at (-0.50, -0.43, 1.92); relaxed (-0.42, -0.57, 1.91); force (0.50, -1.69, -0.46); work (0.14)
H22: at (-2.72, -1.44, -1.63); relaxed (-2.78, -1.39, -1.46); force (-1.22, 0.55, -0.05); work (0.05)
H23: at (-1.47, -2.36, -1.50); relaxed (-1.29, -2.36, -1.47); force (2.78, -3.41, -1.99); work (0.22)
H24: at (1.07, -1.20, -1.39); relaxed (0.89, -1.30, -1.32); force (-2.67, 1.88, 0.93); work (0.18)
H25: at (2.29, 0.60, -1.41); relaxed (2.25, 0.75, -1.24); force (1.40, 0.10, -0.08); work (-0.03)
H26: at (-1.20, 3.16, -0.81); relaxed (-1.30, 3.09, -0.70); force (-3.03, 8.64, 0.27); work (-0.14)
H27: at (-2.69, 0.98, -0.77); relaxed (-2.66, 1.02, -0.74); force (0.99, 1.30, -0.05); work (0.04)

Sum of the work: 10.33 eV. Energy above the relaxed shape: 10.78 eV